Computed isomers (gas phase, 298.15 K)

C9H11BrN4O (±0.2 kcal/mol)

| isomer | ΔH relative to the lowest isomer listed (kcal/mol) |
| --- | --- |
| NC(=O)[C@H]1CCC[C@H](Br)c2nnncc21 | 0.0 |
| NC(=O)[C@H]1CCC[C@@H](Br)c2nnncc21 | 0.5 |

C9H9ClO (±0.2 kcal/mol)

| isomer | ΔH relative to the lowest isomer listed (kcal/mol) |
| --- | --- |
| ClC/C=C\Oc1ccccc1 | 0.0 |
| ClC/C=C/Oc1ccccc1 | 0.3 |

C9H16ClN3OS (±0.7 kcal/mol)

| isomer | ΔH relative to the lowest isomer listed (kcal/mol) |
| --- | --- |
| CN(C)COCC(C)(C)c1nnc(Cl)s1 | 0.0 |
| CN(CCl)[C@]1(/C=N/O)N[C@H]2CCC[C@H]2S1 | 9.5 |